Conformers (calculated, gas phase, atoms numbered as in the SMILES, hydrogens last, ±0.4 kJ/mol)

C=C[C@H](N/C=C/c1cccs1)C(=C)C

{"conformer": "1", "shape": "C1-C2-C3-N4 15°; C2-C3-N4-C5 179°; C3-N4-C5-C6 -149°; C5-C6-C7-C8 -178°; C2-C3-C12-C13 -108°", "relative_energy_kj_per_mol": 0.0}
{"conformer": "2", "shape": "C1-C2-C3-N4 2°; C2-C3-N4-C5 72°; C3-N4-C5-C6 -156°; C5-C6-C7-C8 178°; C2-C3-C12-C13 21°", "relative_energy_kj_per_mol": 1.3}
{"conformer": "3", "shape": "C1-C2-C3-N4 -10°; C2-C3-N4-C5 174°; C3-N4-C5-C6 -13°; C5-C6-C7-C8 -15°; C2-C3-C12-C13 -100°", "relative_energy_kj_per_mol": 3.6}
{"conformer": "4", "shape": "C1-C2-C3-N4 15°; C2-C3-N4-C5 178°; C3-N4-C5-C6 -149°; C5-C6-C7-C8 -7°; C2-C3-C12-C13 -110°", "relative_energy_kj_per_mol": 4.8}
{"conformer": "5", "shape": "C1-C2-C3-N4 -122°; C2-C3-N4-C5 177°; C3-N4-C5-C6 -149°; C5-C6-C7-C8 -10°; C2-C3-C12-C13 -115°", "relative_energy_kj_per_mol": 6.3}

C=CC(=S)C[C@H]1CO1

{"conformer": "1", "shape": "C1-C2-C3-S4 174°; C2-C3-C5-C6 83°; C3-C5-C6-C7 -157°", "relative_energy_kj_per_mol": 0.0}
{"conformer": "2", "shape": "C1-C2-C3-S4 -180°; C2-C3-C5-C6 80°; C3-C5-C6-C7 92°", "relative_energy_kj_per_mol": 2.6}
{"conformer": "3", "shape": "C1-C2-C3-S4 178°; C2-C3-C5-C6 -98°; C3-C5-C6-C7 92°", "relative_energy_kj_per_mol": 4.3}
{"conformer": "4", "shape": "C1-C2-C3-S4 -176°; C2-C3-C5-C6 -84°; C3-C5-C6-C7 -13°", "relative_energy_kj_per_mol": 4.5}
{"conformer": "5", "shape": "C1-C2-C3-S4 -10°; C2-C3-C5-C6 73°; C3-C5-C6-C7 -148°", "relative_energy_kj_per_mol": 5.4}

COC(=O)c1cc(C(F)F)c(C(N)=O)c([N+](=O)[O-])c1

{"conformer": "1", "shape": "C1-O2-C3-O4 0°; O2-C3-C5-C6 -179°; C6-C7-C8-F9 -28°; C7-C11-C12-N13 73°; C11-C12-N13-H25 173°", "relative_energy_kj_per_mol": 0.0}
{"conformer": "2", "shape": "C1-O2-C3-O4 0°; O2-C3-C5-C6 -1°; C6-C7-C8-F9 -88°; C7-C11-C12-N13 -74°; C11-C12-N13-H25 -173°", "relative_energy_kj_per_mol": 0.2}
{"conformer": "3", "shape": "C1-O2-C3-O4 0°; O2-C3-C5-C6 1°; C6-C7-C8-F9 0°; C7-C11-C12-N13 116°; C11-C12-N13-H25 180°", "relative_energy_kj_per_mol": 1.1}
{"conformer": "4", "shape": "C1-O2-C3-O4 0°; O2-C3-C5-C6 -2°; C6-C7-C8-F9 -3°; C7-C11-C12-N13 -132°; C11-C12-N13-H25 -2°; hydrogen bond N13-H···O18 2.17 Å", "relative_energy_kj_per_mol": 3.5}

O=C(O)C/C=N/CCl

{"conformer": "1", "shape": "O1-C2-O3-H9 0°; O1-C2-C4-C5 8°; C2-C4-C5-N6 131°; C5-N6-C7-Cl8 -114°", "relative_energy_kj_per_mol": 0.0}
{"conformer": "2", "shape": "O1-C2-O3-H9 -175°; O1-C2-C4-C5 165°; C2-C4-C5-N6 13°; C5-N6-C7-Cl8 -112°; hydrogen bond O3-H···N6 1.77 Å", "relative_energy_kj_per_mol": 0.8}
{"conformer": "3", "shape": "O1-C2-O3-H9 0°; O1-C2-C4-C5 8°; C2-C4-C5-N6 136°; C5-N6-C7-Cl8 118°", "relative_energy_kj_per_mol": 1.3}
{"conformer": "4", "shape": "O1-C2-O3-H9 0°; O1-C2-C4-C5 -138°; C2-C4-C5-N6 122°; C5-N6-C7-Cl8 -114°", "relative_energy_kj_per_mol": 4.2}

O=C(C[C@H]1CCS[C@H]1CCO)c1cnc[nH]1

{"conformer": "1", "shape": "O1-C2-C3-C4 96°; C2-C3-C4-C5 -175°; S7-C8-C9-C10 -83°; C8-C9-C10-O11 -61°; C9-C10-O11-H29 -43°; hydrogen bond O11-H···O1 2.23 Å", "relative_energy_kj_per_mol": 0.0}
{"conformer": "2", "shape": "O1-C2-C3-C4 4°; C2-C3-C4-C5 73°; S7-C8-C9-C10 -63°; C8-C9-C10-O11 -64°; C9-C10-O11-H29 171°", "relative_energy_kj_per_mol": 2.1}
{"conformer": "3", "shape": "O1-C2-C3-C4 -31°; C2-C3-C4-C5 158°; S7-C8-C9-C10 -165°; C8-C9-C10-O11 63°; C9-C10-O11-H29 65°", "relative_energy_kj_per_mol": 3.4}
{"conformer": "4", "shape": "O1-C2-C3-C4 59°; C2-C3-C4-C5 60°; S7-C8-C9-C10 -67°; C8-C9-C10-O11 -61°; C9-C10-O11-H29 -69°", "relative_energy_kj_per_mol": 4.0}
{"conformer": "5", "shape": "O1-C2-C3-C4 7°; C2-C3-C4-C5 71°; S7-C8-C9-C10 -61°; C8-C9-C10-O11 -177°; C9-C10-O11-H29 -174°", "relative_energy_kj_per_mol": 5.3}

O=C(C[C@H]1CCS[C@@H]1CCO)c1cnc[nH]1

{"conformer": "1", "shape": "O1-C2-C3-C4 -79°; C2-C3-C4-C5 -65°; S7-C8-C9-C10 168°; C8-C9-C10-O11 -58°; C9-C10-O11-H29 75°; hydrogen bond O11-H···O1 1.92 Å", "relative_energy_kj_per_mol": 0.0}
{"conformer": "2", "shape": "O1-C2-C3-C4 16°; C2-C3-C4-C5 68°; S7-C8-C9-C10 -59°; C8-C9-C10-O11 79°; C9-C10-O11-H29 -57°", "relative_energy_kj_per_mol": 1.1}
{"conformer": "3", "shape": "O1-C2-C3-C4 -89°; C2-C3-C4-C5 63°; S7-C8-C9-C10 51°; C8-C9-C10-O11 -86°; C9-C10-O11-H29 56°", "relative_energy_kj_per_mol": 1.3}
{"conformer": "4", "shape": "O1-C2-C3-C4 -95°; C2-C3-C4-C5 68°; S7-C8-C9-C10 65°; C8-C9-C10-O11 61°; C9-C10-O11-H29 70°", "relative_energy_kj_per_mol": 4.0}
{"conformer": "5", "shape": "O1-C2-C3-C4 9°; C2-C3-C4-C5 70°; S7-C8-C9-C10 63°; C8-C9-C10-O11 180°; C9-C10-O11-H29 -63°", "relative_energy_kj_per_mol": 4.6}